Bond lengths and angles (calculated, isolated molecules, atoms numbered as in the SMILES, hydrogens last):

C1CC([C@@H]2C[C@H]3CCC[C@@H]2C3)C1

| bond | length (Å) |
| --- | --- |
| C1-C2 | 1.544 |
| C2-C3 | 1.546 |
| C3-C4 | 1.513 |
| C4-C5 | 1.554 |
| C5-C6 | 1.539 |
| C6-C7 | 1.531 |
| C7-C8 | 1.529 |
| C8-C9 | 1.530 |
| C9-C10 | 1.531 |
| C10-C11 | 1.531 |
| C3-C12 | 1.547 |
| C12-C1 | 1.544 |
| C10-C4 | 1.544 |
| C11-C6 | 1.530 |

| angle | value (degrees) |
| --- | --- |
| C2-C1-C12 | 88.2 |
| C1-C2-C3 | 88.2 |
| C2-C3-C4 | 119.2 |
| C2-C3-C12 | 88.0 |
| C4-C3-C12 | 119.1 |
| C3-C4-C5 | 111.9 |
| C3-C4-C10 | 111.9 |
| C5-C4-C10 | 104.6 |
| C4-C5-C6 | 105.8 |
| C5-C6-C7 | 111.7 |
| C5-C6-C11 | 101.9 |
| C7-C6-C11 | 108.9 |
| C6-C7-C8 | 111.4 |
| C7-C8-C9 | 112.1 |

C1C[C@@H]2C[C@H](C1)[C@@H](C1CC1)C2

| bond | length (Å) |
| --- | --- |
| C1-C2 | 1.529 |
| C2-C3 | 1.531 |
| C3-C4 | 1.530 |
| C4-C5 | 1.530 |
| C5-C6 | 1.531 |
| C5-C7 | 1.544 |
| C7-C8 | 1.506 |
| C8-C9 | 1.500 |
| C9-C10 | 1.508 |
| C7-C11 | 1.555 |
| C6-C1 | 1.529 |
| C10-C8 | 1.501 |
| C11-C3 | 1.539 |

| angle | value (degrees) |
| --- | --- |
| C2-C1-C6 | 111.9 |
| C1-C2-C3 | 111.3 |
| C2-C3-C4 | 109.0 |
| C2-C3-C11 | 111.8 |
| C4-C3-C11 | 101.9 |
| C3-C4-C5 | 101.0 |
| C4-C5-C6 | 108.9 |
| C4-C5-C7 | 102.4 |
| C6-C5-C7 | 111.6 |
| C5-C6-C1 | 111.5 |
| C5-C7-C8 | 111.8 |
| C5-C7-C11 | 104.5 |
| C8-C7-C11 | 112.0 |
| C7-C8-C9 | 119.6 |

C1C[C@@H]2C[C@H](C1)[C@@H]([C@H]1CO1)C2

| bond | length (Å) |
| --- | --- |
| C1-C2 | 1.530 |
| C2-C3 | 1.531 |
| C3-C4 | 1.530 |
| C4-C5 | 1.530 |
| C5-C6 | 1.531 |
| C5-C7 | 1.544 |
| C7-C8 | 1.500 |
| C8-C9 | 1.461 |
| C9-O10 | 1.433 |
| C7-C11 | 1.554 |
| C6-C1 | 1.530 |
| O10-C8 | 1.429 |
| C11-C3 | 1.539 |

| angle | value (degrees) |
| --- | --- |
| C2-C1-C6 | 112.1 |
| C1-C2-C3 | 111.4 |
| C2-C3-C4 | 109.1 |
| C2-C3-C11 | 111.6 |
| C4-C3-C11 | 101.9 |
| C3-C4-C5 | 101.1 |
| C4-C5-C6 | 108.9 |
| C4-C5-C7 | 102.5 |
| C6-C5-C7 | 111.0 |
| C5-C6-C1 | 111.4 |
| C5-C7-C8 | 111.7 |
| C5-C7-C11 | 104.8 |
| C8-C7-C11 | 111.0 |
| C7-C8-C9 | 121.6 |